## Isomers (computed, isolated molecules, 298.15 K, from a machine-learned potential, ±1.9 kJ/mol)

### C8H8OS

isomer	relative enthalpy (kJ/mol)
CC(=S)Oc1ccccc1	0.0
C/C(=C\C=O)c1cccs1	31.6
O=C(c1cccs1)C1CC1	47.2
SCC=C=Cc1ccco1	179.0
C#CCCC(=O)SCC#C	293.2

### C13H15N5O3S2

isomer	relative enthalpy (kJ/mol)
CS(=O)(=O)c1nsc(/N=C(\CC(N)=O)c2ccccc2CN)n1	0.0
CS(=O)(=O)c1nsc(/N=C(/CC(N)=O)c2ccccc2CN)n1	10.3

### C6H14N4

isomer	relative enthalpy (kJ/mol)
CN(C)[C@@](N)(C#N)CCN	0.0
C[C@@H](CCN(C)C)N=[N+]=[N-]	121.2